Reaction enthalpies from bond strengths, computed (gas phase, 298.15 K, bond dissociation enthalpies in kJ/mol, from a machine-learned potential, ±2 kJ/mol)

ON=CC1CCSC1 + hydrogen peroxide, OO -> OC=NO + OC1CCSC1: ΔH -258.1 kJ/mol
  broken: C-C in ON=CC1CCSC1 398.0, O-O in hydrogen peroxide, OO 209.5
  formed: C-O in OC=NO 466.2, C-O in OC1CCSC1 399.4

CC(C)(C)c1cscc1Cl + chlorine, ClCl -> hydrogen chloride, Cl + CC(C)(CCl)c1cscc1Cl: ΔH -119.9 kJ/mol
  broken: H-C in CC(C)(C)c1cscc1Cl 426.5, Cl-Cl in chlorine, ClCl 242.0
  formed: H-Cl in hydrogen chloride, Cl 431.1, C-Cl in CC(C)(CCl)c1cscc1Cl 357.3

CSC1CCCCC1C(C)(C)C + hydrogen peroxide, OO -> tert-butanol, CC(C)(C)O + CSC1CCCCC1O: ΔH -263.7 kJ/mol
  broken: C-C in CSC1CCCCC1C(C)(C)C 337.0, O-O in hydrogen peroxide, OO 209.5
  formed: C-O in tert-butanol, CC(C)(C)O 402.1, C-O in CSC1CCCCC1O 408.1